Conformers, calculated (isolated molecules, atoms numbered as in the SMILES, hydrogens last, from a machine-learned potential, ±0.1 kcal/mol):

**OCCCC[C@@H](O)Cl**

| conformer | shape | relative energy (kcal/mol) |
| --- | --- | --- |
| 1 | H9-O1-C2-C3 180°; O1-C2-C3-C4 64°; C2-C3-C4-C5 -180°; C3-C4-C5-C6 180°; C4-C5-C6-O7 64° | 0.00 |
| 2 | H9-O1-C2-C3 -179°; O1-C2-C3-C4 -76°; C2-C3-C4-C5 60°; C3-C4-C5-C6 57°; C4-C5-C6-O7 57° | 0.45 |
| 3 | H9-O1-C2-C3 -63°; O1-C2-C3-C4 64°; C2-C3-C4-C5 -110°; C3-C4-C5-C6 64°; C4-C5-C6-O7 60°; hydrogen bond O1-H···O7 2.09 Å | 0.47 |
| 4 | H9-O1-C2-C3 -63°; O1-C2-C3-C4 -59°; C2-C3-C4-C5 -180°; C3-C4-C5-C6 -178°; C4-C5-C6-O7 65° | 0.49 |
| 5 | H9-O1-C2-C3 68°; O1-C2-C3-C4 -60°; C2-C3-C4-C5 -62°; C3-C4-C5-C6 -177°; C4-C5-C6-O7 175° | 0.68 |

**S[C@@H](Cl)CCOc1ccccc1**

| conformer | shape | relative energy (kcal/mol) |
| --- | --- | --- |
| 1 | H13-S1-C2-Cl3 62°; S1-C2-C4-C5 174°; C2-C4-C5-O6 -62°; C4-C5-O6-C7 179°; C5-O6-C7-C8 0° | 0.00 |
| 2 | H13-S1-C2-Cl3 67°; S1-C2-C4-C5 66°; C2-C4-C5-O6 59°; C4-C5-O6-C7 -179°; C5-O6-C7-C8 180° | 0.53 |
| 3 | H13-S1-C2-Cl3 163°; S1-C2-C4-C5 60°; C2-C4-C5-O6 53°; C4-C5-O6-C7 -179°; C5-O6-C7-C8 177° | 1.17 |
| 4 | H13-S1-C2-Cl3 178°; S1-C2-C4-C5 177°; C2-C4-C5-O6 -61°; C4-C5-O6-C7 177°; C5-O6-C7-C8 -179° | 1.25 |
| 5 | H13-S1-C2-Cl3 -71°; S1-C2-C4-C5 174°; C2-C4-C5-O6 -172°; C4-C5-O6-C7 -180°; C5-O6-C7-C8 0° | 1.50 |

**[SiH3][C@@H](Cl)CCC1CC1**

| conformer | shape | relative energy (kcal/mol) |
| --- | --- | --- |
| 1 | Si1-C2-C4-C5 178°; C2-C4-C5-C6 -61°; C4-C5-C6-C7 90° | 0.00 |
| 2 | Si1-C2-C4-C5 -178°; C2-C4-C5-C6 -57°; C4-C5-C6-C7 -147° | 0.46 |
| 3 | Si1-C2-C4-C5 177°; C2-C4-C5-C6 -178°; C4-C5-C6-C7 153° | 0.59 |
| 4 | Si1-C2-C4-C5 70°; C2-C4-C5-C6 62°; C4-C5-C6-C7 -94° | 1.07 |
| 5 | Si1-C2-C4-C5 69°; C2-C4-C5-C6 176°; C4-C5-C6-C7 -83° | 1.21 |

**C=C(C)CCOC=O**

| conformer | shape | relative energy (kcal/mol) |
| --- | --- | --- |
| 1 | C1-C2-C4-C5 110°; C2-C4-C5-O6 -66°; C4-C5-O6-C7 102°; C5-O6-C7-O8 4° | 0.00 |
| 2 | C1-C2-C4-C5 -122°; C2-C4-C5-O6 50°; C4-C5-O6-C7 75°; C5-O6-C7-O8 2° | 0.41 |
| 3 | C1-C2-C4-C5 -109°; C2-C4-C5-O6 179°; C4-C5-O6-C7 83°; C5-O6-C7-O8 1° | 0.58 |
| 4 | C1-C2-C4-C5 0°; C2-C4-C5-O6 180°; C4-C5-O6-C7 179°; C5-O6-C7-O8 0° | 0.73 |
| 5 | C1-C2-C4-C5 108°; C2-C4-C5-O6 176°; C4-C5-O6-C7 83°; C5-O6-C7-O8 0° | 0.82 |

**CC#CCCOC=O**

| conformer | shape | relative energy (kcal/mol) |
| --- | --- | --- |
| 1 | C3-C4-C5-O6 175°; C4-C5-O6-C7 82°; C5-O6-C7-O8 0° | 0.00 |
| 2 | C3-C4-C5-O6 180°; C4-C5-O6-C7 -180°; C5-O6-C7-O8 0° | 0.08 |
| 3 | C3-C4-C5-O6 60°; C4-C5-O6-C7 80°; C5-O6-C7-O8 0° | 0.45 |
| 4 | C3-C4-C5-O6 66°; C4-C5-O6-C7 -176°; C5-O6-C7-O8 -1° | 0.63 |
| 5 | C3-C4-C5-O6 -64°; C4-C5-O6-C7 111°; C5-O6-C7-O8 4° | 0.97 |

**CC(C)(C)CCOC=O**

| conformer | shape | relative energy (kcal/mol) |
| --- | --- | --- |
| 1 | C1-C2-C5-C6 -59°; C2-C5-C6-O7 179°; C5-C6-O7-C8 84°; C6-O7-C8-O9 1° | 0.00 |
| 2 | C1-C2-C5-C6 -61°; C2-C5-C6-O7 -180°; C5-C6-O7-C8 180°; C6-O7-C8-O9 0° | 0.01 |
| 3 | C1-C2-C5-C6 178°; C2-C5-C6-O7 76°; C5-C6-O7-C8 179°; C6-O7-C8-O9 1° | 0.68 |
| 4 | C1-C2-C5-C6 58°; C2-C5-C6-O7 70°; C5-C6-O7-C8 82°; C6-O7-C8-O9 0° | 0.68 |
| 5 | C1-C2-C5-C6 -61°; C2-C5-C6-O7 177°; C5-C6-O7-C8 89°; C6-O7-C8-O9 -176° | 4.68 |